**Computed bonds broken and formed (gas phase, 298.15 K, bond dissociation enthalpies in kJ/mol, machine-learned potential, ±2 kJ/mol)**

N#COc1nnsn1 + chloromethane (CCl) -> COC#N + Clc1nnsn1
Broken: O-C in N#COc1nnsn1 324.4, C-Cl in chloromethane (CCl) 349.7
Formed: O-C in COC#N 268.6, C-Cl in Clc1nnsn1 405.5
ΔH = 674.1 - 674.1 = -0.0 kJ/mol

CCOC(=O)C(N)Cl + hydrogen peroxide (OO) -> NC(Cl)C(=O)OCO + methanol (CO)
Broken: C-C in CCOC(=O)C(N)Cl 381.4, O-O in hydrogen peroxide (OO) 209.5
Formed: C-O in NC(Cl)C(=O)OCO 422.1, C-O in methanol (CO) 384.1
ΔH = 590.9 - 806.2 = -215.3 kJ/mol

CSCCN + chloromethane (CCl) -> CCSC + NCCl
Broken: C-C in CSCCN 315.3, C-Cl in chloromethane (CCl) 349.7
Formed: C-C in CCSC 342.5, C-Cl in NCCl 342.8
ΔH = 665.0 - 685.3 = -20.3 kJ/mol